## Computed conformers (gas phase, atoms numbered as in the SMILES, hydrogens last, ±0.004 eV)

### N#C[C@H]1C[C@H]([N+](=O)[O-])[C@@H](C(=O)O)[C@H]1B(O)O

conformer: shape | relative energy (eV)
1: C4-C5-N6-O7 -68°; C5-C9-C10-O11 -18°; C9-C10-O12-H22 178°; C9-C13-B14-O15 3°; C13-B14-O15-H24 179° | 0.000
2: C4-C5-N6-O7 -73°; C5-C9-C10-O11 -22°; C9-C10-O12-H22 177°; C9-C13-B14-O15 39°; C13-B14-O15-H24 180° | 0.122
3: C4-C5-N6-O7 172°; C5-C9-C10-O11 113°; C9-C10-O12-H22 -180°; C9-C13-B14-O15 -32°; C13-B14-O15-H24 -177° | 0.164
4: C4-C5-N6-O7 -24°; C5-C9-C10-O11 -103°; C9-C10-O12-H22 180°; C9-C13-B14-O15 -6°; C13-B14-O15-H24 -177° | 0.207

### N#C[C@H]1C[C@@H]([N+](=O)[O-])[C@H](C(=O)O)[C@H]1B(O)O

1: C4-C5-N6-O7 -32°; C5-C9-C10-O11 174°; C9-C10-O12-H22 180°; C9-C13-B14-O15 -28°; C13-B14-O15-H24 -3°; hydrogen bond O15-H···O11 1.84 Å | 0.000
2: C4-C5-N6-O7 157°; C5-C9-C10-O11 -25°; C9-C10-O12-H22 178°; C9-C13-B14-O15 -22°; C13-B14-O15-H24 -1° | 0.025
3: C4-C5-N6-O7 -27°; C5-C9-C10-O11 -25°; C9-C10-O12-H22 177°; C9-C13-B14-O15 -136°; C13-B14-O15-H24 -176° | 0.216
4: C4-C5-N6-O7 -85°; C5-C9-C10-O11 -2°; C9-C10-O12-H22 179°; C9-C13-B14-O15 -145°; C13-B14-O15-H24 -175° | 0.222
5: C4-C5-N6-O7 163°; C5-C9-C10-O11 -54°; C9-C10-O12-H22 -180°; C9-C13-B14-O15 -14°; C13-B14-O15-H24 179° | 0.229